Calculated geometry and vibrations of CC(C)(C)[C@H](Br)CCO, C7H15BrO (gas phase, Å, at the energy minimum):

24
CC(C)(C)[C@H](Br)CCO
C -1.0578 1.9366 0.9459
H 0.2667 -1.0873 -1.7944
H -1.8778 0.9426 -1.5181
C -1.0467 -0.4644 1.5312
H 2.4080 -2.2109 -1.5779
H -0.2397 -0.3487 2.2561
H -0.2636 2.1582 1.6610
H -1.0562 -1.4985 1.1916
C 0.8040 -0.9964 -0.8505
H 2.6934 -0.4666 -1.7316
C -0.8954 0.5299 0.3719
H -1.9471 -0.7572 -1.0339
H -2.9633 0.4310 -0.2230
H -2.0134 2.0128 1.4656
H -1.9905 -0.2780 2.0439
H -1.0316 2.6927 0.1646
C 2.2778 -1.2433 -1.0868
O 2.9187 -1.2396 0.1848
H 1.2487 0.5498 0.5700
C 0.5164 0.3521 -0.2099
Br 0.9214 1.7423 -1.5578
H 3.8664 -1.2450 0.0491
H 0.4426 -1.7811 -0.1840
C -1.9810 0.2691 -0.6678

Harmonic vibrations (cm^-1): 43, 57, 121, 180, 192, 222, 235, 242, 259, 274, 303, 345, 372, 387, 436, 472, 532, 630, 775, 861, 908, 947, 954, 962, 965, 1038, 1048, 1070, 1097, 1112, 1175, 1206, 1246, 1267, 1269, 1294, 1323, 1345, 1401, 1405, 1407, 1432, 1453, 1467, 1486, 1493, 1495, 1510, 1516, 1528, 1529, 3021, 3031, 3033, 3036, 3054, 3072, 3102, 3102, 3106, 3110, 3115, 3118, 3124, 3131, 3866
Zero-point energy: 558 kJ/mol
Entropy at 298.15 K (vibrations below 60 cm^-1 counted as 60): 445.9 J/(mol K)
Rotational constants (GHz): 1.127, 0.968, 0.631